A distorted molecule, calculated positions (Å), displacements from the relaxed shape (Å), forces (eV/Å, ±0.009) and work on the way back, half of force times distance (eV). Atoms in the order of the SMILES, hydrogens last

## CC#C[C@H]1CCC=C[C@@H]1c1ccc(F)cc1

31
positions, displacements, forces, work
C -2.070 3.414 -1.163 0.000 0.000 0.000 0.024 0.030 -0.002 0.000
C -1.734 2.140 -0.536 0.000 0.000 0.000 2.065 -7.397 3.721 0.000
C -1.410 0.991 0.048 0.030 -0.105 0.053 -3.405 12.095 -5.988 0.845
C -1.081 -0.179 0.616 0.000 0.000 0.000 1.119 -3.949 1.963 0.000
C -2.316 -1.023 0.940 0.000 0.000 0.000 -0.093 -0.282 0.173 0.000
C -1.926 -2.252 1.749 0.000 0.000 0.000 -0.041 -0.005 0.020 0.000
C -0.720 -2.932 1.174 0.000 0.000 0.000 0.005 -0.038 0.015 0.000
C 0.073 -2.373 0.259 0.000 0.000 0.000 0.007 -0.002 -0.028 0.000
C -0.115 -0.979 -0.285 0.000 0.000 0.000 0.210 -0.301 0.003 0.000
C 1.201 -0.257 -0.442 0.000 0.000 0.000 0.006 0.021 -0.017 0.000
C 1.470 0.490 -1.587 0.000 0.000 0.000 -0.005 -0.001 0.004 0.000
C 2.661 1.197 -1.724 0.000 0.000 0.000 0.007 -0.027 0.054 0.000
C 3.577 1.147 -0.690 0.000 0.000 0.000 -0.013 0.009 -0.024 0.000
F 4.731 1.827 -0.810 0.000 0.000 0.000 -0.009 -0.008 0.002 0.000
C 3.349 0.418 0.464 0.000 0.000 0.000 0.019 0.016 -0.019 0.000
C 2.155 -0.284 0.577 0.000 0.000 0.000 -0.037 -0.024 0.016 0.000
H -2.108 4.210 -0.421 0.000 0.000 0.000 -0.001 0.004 0.011 0.000
H -1.323 3.683 -1.909 0.000 0.000 0.000 0.004 -0.005 0.000 0.000
H -3.038 3.362 -1.656 0.000 0.000 0.000 -0.026 -0.012 -0.010 0.000
H -0.554 0.030 1.553 0.000 0.000 0.000 0.097 -0.192 0.166 0.000
H -3.042 -0.417 1.482 0.000 0.000 0.000 0.035 0.004 -0.022 0.000
H -2.784 -1.325 0.000 0.000 0.000 0.000 0.022 0.019 -0.017 0.000
H -1.727 -1.970 2.788 0.000 0.000 0.000 0.003 -0.003 -0.012 0.000
H -2.760 -2.956 1.785 0.000 0.000 0.000 0.008 -0.003 0.002 0.000
H -0.495 -3.933 1.524 0.000 0.000 0.000 -0.003 0.016 -0.009 0.000
H 0.916 -2.931 -0.131 0.000 0.000 0.000 0.007 -0.005 0.000 0.000
H -0.574 -1.047 -1.277 0.000 0.000 0.000 -0.026 0.025 0.014 0.000
H 0.736 0.525 -2.381 0.000 0.000 0.000 0.006 0.001 0.010 0.000
H 2.880 1.776 -2.607 0.000 0.000 0.000 0.007 0.016 -0.022 0.000
H 4.094 0.405 1.245 0.000 0.000 0.000 0.003 -0.004 0.002 0.000
H 1.964 -0.864 1.470 0.000 0.000 0.000 0.002 0.002 -0.004 0.000

Sum of the work: 0.845 eV. Energy above the relaxed shape: 0.877 eV